Computed isomers of C12H13NO (gas phase, 298.15 K, ±1 kJ/mol)

isomer: ΔH relative to the lowest isomer listed (kJ/mol)
O=C[C@H]1C=CCC[C@H]1c1ccncc1: 4.8
O=C[C@H]1C=CCC[C@@H]1c1ccncc1: 0.0